Electron affinities of radicals (calculated, gas phase, 298.15 K, ±0.5 kcal/mol)

{"radical": "CS[C]1CC(S)CCC1=O", "anion": "CS[C-]1CC(S)CCC1=O", "electron_affinity_kcal_per_mol": 44.8}
{"radical": "CSC1CC([S])CCC1=O", "anion": "CSC1CC([S-])CCC1=O", "electron_affinity_kcal_per_mol": 58.1}
{"radical": "CSC1CC(S)C[CH]C1=O", "anion": "CSC1CC(S)C[CH-]C1=O", "electron_affinity_kcal_per_mol": 47.3}